## Conformers (calculated, isolated molecules, atoms numbered as in the SMILES, hydrogens last, machine-learned potential, ±0.4 kJ/mol)

### O=C(CCSc1nnco1)[C@@H]1CCCC[C@H]2CSC[C@@H]21

conformer: shape | energy above the lowest (kJ/mol)
- 1: O1-C2-C3-C4 15°; C2-C3-C4-S5 66°; C3-C4-S5-C6 70°; C4-S5-C6-N7 4°; O1-C2-C11-C12 21° | 0.0
- 2: O1-C2-C3-C4 -29°; C2-C3-C4-S5 -172°; C3-C4-S5-C6 73°; C4-S5-C6-N7 0°; O1-C2-C11-C12 101° | 9.8
- 3: O1-C2-C3-C4 -24°; C2-C3-C4-S5 176°; C3-C4-S5-C6 72°; C4-S5-C6-N7 -1°; O1-C2-C11-C12 -151° | 10.7
- 4: O1-C2-C3-C4 13°; C2-C3-C4-S5 89°; C3-C4-S5-C6 -56°; C4-S5-C6-N7 90°; O1-C2-C11-C12 145° | 13.5
- 5: O1-C2-C3-C4 12°; C2-C3-C4-S5 70°; C3-C4-S5-C6 68°; C4-S5-C6-N7 -143°; O1-C2-C11-C12 23° | 16.1

### O=C(CCSc1nnco1)[C@@H]1CCCC[C@H]2CSC[C@H]21

- 1: O1-C2-C3-C4 97°; C2-C3-C4-S5 161°; C3-C4-S5-C6 -76°; C4-S5-C6-N7 -1°; O1-C2-C11-C12 89° | 0.0
- 2: O1-C2-C3-C4 -10°; C2-C3-C4-S5 180°; C3-C4-S5-C6 73°; C4-S5-C6-N7 -2°; O1-C2-C11-C12 77° | 0.6
- 3: O1-C2-C3-C4 -15°; C2-C3-C4-S5 -66°; C3-C4-S5-C6 -74°; C4-S5-C6-N7 2°; O1-C2-C11-C12 -122° | 4.3
- 4: O1-C2-C3-C4 12°; C2-C3-C4-S5 80°; C3-C4-S5-C6 -175°; C4-S5-C6-N7 -2°; O1-C2-C11-C12 53° | 8.8
- 5: O1-C2-C3-C4 134°; C2-C3-C4-S5 -60°; C3-C4-S5-C6 122°; C4-S5-C6-N7 2°; O1-C2-C11-C12 103° | 13.6

### CC(=O)NN1CCN(S(C)(=O)=O)CC1

- 1: C1-C2-N4-N5 -1°; C2-N4-N5-C6 120°; C7-N8-S9-C10 -70°; N4 on N5 equatorial; S9 on N8 equatorial | 0.0
- 2: C1-C2-N4-N5 -180°; C2-N4-N5-C6 63°; C7-N8-S9-C10 70°; N4 on N5 equatorial; S9 on N8 equatorial | 0.6
- 3: C1-C2-N4-N5 -179°; C2-N4-N5-C6 -63°; C7-N8-S9-C10 87°; N4 on N5 equatorial; S9 on N8 equatorial | 4.7
- 4: C1-C2-N4-N5 -174°; C2-N4-N5-C6 84°; C7-N8-S9-C10 -69°; N4 on N5 equatorial; S9 on N8 equatorial | 5.9
- 5: C1-C2-N4-N5 0°; C2-N4-N5-C6 117°; C7-N8-S9-C10 85°; N4 on N5 equatorial; S9 on N8 equatorial | 6.3